# Reaction thermochemistry (calculated, gas phase, 298.15 K, machine-learned potential, ±2 kJ/mol)

| reaction | type | ΔH (kJ/mol) |
| --- | --- | --- |
| COCC(=O)N(C)CN + C → CC(=O)N(C)CN + COC | exchange of groups with methane | 13.5 |
| COCC(=O)N(C)CN + C → CCOC + CN(C=O)CN | exchange of groups with methane | 17.7 |
| COCC(=O)N(C)CN + ClCl → COCC(=O)N(CN)CCl + Cl | chlorination of a saturated carbon | -129.5 |
| COCC(=O)N(C)CN + ClCl → CN(CN)C(=O)COCCl + Cl | chlorination of a saturated carbon | -132.9 |
| O=[N+]([O-])c1nc(S)cs1 + 3 [H][H] → Nc1nc(S)cs1 + 2 O | reduction of the nitro group with hydrogen | -501.1 |
| O=[N+]([O-])c1nc(S)cs1 + ClCl → O=[N+]([O-])c1nc(S)c(Cl)s1 + Cl | chlorination of the aromatic ring | -102.0 |
| O=[N+]([O-])c1nc(S)cs1 + O[N+](=O)[O-] → O=[N+]([O-])c1nc(S)c([N+](=O)[O-])s1 + O | nitration of the aromatic ring with nitric acid | -96.2 |
| OB(O)OCC1CC1 + ClCl → OB(O)OCC1CC1Cl + Cl | chlorination of a saturated carbon | -116.5 |
| OB(O)OCC1CC1 + [H][H] → CCCCOB(O)O | opening of the three-membered ring with hydrogen | -149.9 |
| OB(O)OCC1CC1 + [H][H] → CC(C)COB(O)O | opening of the three-membered ring with hydrogen | -157.7 |
| OB(O)OCC1CC1 + ClCl → OB(O)OC(Cl)C1CC1 + Cl | chlorination of a saturated carbon | -126.9 |
| CCOC1CCNCN1 + C → CC + COC1CCNCN1 | exchange of groups with methane | 24.0 |
| CCOC1CCNCN1 + ClCl → CCOC1CCNC(Cl)N1 + Cl | chlorination of a saturated carbon | -132.1 |
| CCOC1CCNCN1 + ClCl → ClCCOC1CCNCN1 + Cl | chlorination of a saturated carbon | -104.5 |
| BCC=O + C → BC + CC=O | exchange of groups with methane | 8.9 |
| BCC=O + NO → BCC=NO + O | oxime formation | -49.4 |
| BCC=O + OO → BCC(=O)O + O | oxidation of the C(=O)-H group with hydrogen peroxide | -369.7 |
| BCC=O + O → BCC(O)O | hydration of the carbonyl group | -27.0 |
| O=CC1C=CCOO1 + O → O=CC1CC(O)COO1 | addition of water to the C=C bond | -50.0 |
| O=CC1C=CCOO1 + [H][H] → O=CC1CCCOO1 | hydrogenation of the C=C bond | -128.4 |
| O=CC1C=CCOO1 + Cl → O=CC1OOCCC1Cl | addition of hydrogen chloride to the C=C bond | -58.5 |
| O=CC1C=CCOO1 + ClCl → O=CC1C=CC(Cl)OO1 + Cl | chlorination of a saturated carbon | -126.5 |
| COCC#CCN(C)C + [H][H] → COCC=CCN(C)C | hydrogenation of the C#C bond to C=C | -172.7 |
| COCC#CCN(C)C + C → C#CCOC + CCN(C)C | exchange of groups with methane | 26.5 |
| COCC#CCN(C)C + C → C#CCN(C)C + CCOC | exchange of groups with methane | 14.5 |
| COCC#CCN(C)C + ClCl → COCC#CCN(C)CCl + Cl | chlorination of a saturated carbon | -139.3 |
| COOCSC + [H][H] → CO + CSCO | reduction of the peroxide with hydrogen | -284.9 |
| COOCSC + ClCl → COOC(Cl)SC + Cl | chlorination of a saturated carbon | -123.1 |
| COOCSC + ClCl → CSCOOCCl + Cl | chlorination of a saturated carbon | -129.1 |
| COOCSC + OO → COOCS(C)=O + O | oxidation of the sulfur atom with hydrogen peroxide | -203.4 |
| O=C1CCC(C2CC2)N1 + [H][H] → CCCC1CCC(=O)N1 | opening of the three-membered ring with hydrogen | -149.2 |
| O=C1CCC(C2CC2)N1 + ClCl → O=C1CCC(C2(Cl)CC2)N1 + Cl | chlorination of a saturated carbon | -122.6 |
| O=C1CCC(C2CC2)N1 + ClCl → O=C1CCC(C2CC2Cl)N1 + Cl | chlorination of a saturated carbon | -114.5 |
| O=C1CCC(C2CC2)N1 + [H][H] → CC(C)C1CCC(=O)N1 | opening of the three-membered ring with hydrogen | -156.0 |
| NCC#CCF + ClCl → NC(Cl)C#CCF + Cl | chlorination of a saturated carbon | -128.0 |
| NCC#CCF + C → C#CCF + CCN | exchange of groups with methane | 24.6 |
| NCC#CCF + [H][H] → NCC=CCF | hydrogenation of the C#C bond to C=C | -177.6 |
| NCC#CCF + ClCl → NCC#CC(F)Cl + Cl | chlorination of a saturated carbon | -117.4 |
| C=Cc1cscc1N + O → Nc1cscc1CCO | addition of water to the C=C bond | -36.4 |
| C=Cc1cscc1N + BrBr → Nc1cscc1C(Br)CBr | addition of bromine to the C=C bond | -118.1 |
| C=Cc1cscc1N + O → CC(O)c1cscc1N | addition of water to the C=C bond | -48.9 |
| C=Cc1cscc1N + O[N+](=O)[O-] → C=Cc1c(N)csc1[N+](=O)[O-] + O | nitration of the aromatic ring with nitric acid | -109.5 |
| CON1CCCC1=O + ClCl → CON1C(=O)CCC1Cl + Cl | chlorination of a saturated carbon | -134.0 |
| CON1CCCC1=O + ClCl → CON1CC(Cl)CC1=O + Cl | chlorination of a saturated carbon | -119.7 |